**Computed reaction enthalpies from bond strengths (gas phase, 298.15 K, bond dissociation enthalpies in kJ/mol, ±2 kJ/mol)**

N#Cc1ccc2ccc(N)cc2n1 + hydrogen bromide, Br → NBr + N#Cc1ccc2ccccc2n1; broken N-C in N#Cc1ccc2ccc(N)cc2n1 443.7, Br-H in hydrogen bromide, Br 364.7; formed N-Br in NBr 217.8, C-H in N#Cc1ccc2ccccc2n1 473.2; ΔH 808.4 - 691.0 = 117.4 kJ/mol